## Conformers (calculated, isolated molecules, atoms numbered as in the SMILES, hydrogens last, ±0.1 kcal/mol)

### COC(=O)[C@@H](C)C[N+](=O)[O-]

conformer: shape, ΔE (kcal/mol)
1: C1-O2-C3-O4 1°; O2-C3-C5-C6 65°; C3-C5-C7-N8 177°; C5-C7-N8-O9 118°, 0.00
2: C1-O2-C3-O4 3°; O2-C3-C5-C6 12°; C3-C5-C7-N8 -71°; C5-C7-N8-O9 -152°, 0.47
3: C1-O2-C3-O4 -4°; O2-C3-C5-C6 134°; C3-C5-C7-N8 65°; C5-C7-N8-O9 92°, 0.94

19
COC(=O)[C@@H](C)C[N+](=O)[O-] conformer 1, 0.00 kcal/mol
C -2.012 -1.169 -2.223
O -0.765 -0.780 -1.632
C -0.834 -0.482 -0.330
O -1.846 -0.546 0.321
C 0.511 -0.046 0.202
C 0.946 1.268 -0.448
C 0.408 0.071 1.714
N 1.749 0.422 2.267
O 1.861 1.481 2.864
O 2.654 -0.375 2.070
H -2.731 -0.357 -2.149
H -2.411 -2.045 -1.720
H -1.785 -1.389 -3.259
H 1.235 -0.823 -0.045
H 1.001 1.156 -1.527
H 0.238 2.064 -0.214
H 1.927 1.566 -0.084
H -0.273 0.856 2.021
H 0.126 -0.873 2.170

19
COC(=O)[C@@H](C)C[N+](=O)[O-] conformer 2, 0.47 kcal/mol
C -0.378 2.136 -1.984
O -0.230 0.800 -1.486
C -0.703 0.623 -0.252
O -1.257 1.481 0.388
C -0.527 -0.801 0.248
C 0.395 -1.678 -0.587
C -0.158 -0.771 1.718
N 1.234 -0.262 1.942
O 1.816 -0.667 2.934
O 1.682 0.541 1.138
H 0.144 2.833 -1.334
H -1.429 2.407 -2.031
H 0.063 2.127 -2.974
H -1.536 -1.224 0.224
H 1.402 -1.270 -0.618
H 0.032 -1.754 -1.607
H 0.436 -2.680 -0.161
H -0.801 -0.086 2.267
H -0.185 -1.755 2.174

19
COC(=O)[C@@H](C)C[N+](=O)[O-] conformer 3, 0.94 kcal/mol
C -1.667 2.273 -0.646
O -1.323 0.883 -0.553
C -0.011 0.641 -0.509
O 0.843 1.484 -0.614
C 0.277 -0.831 -0.290
C 1.350 -1.307 -1.261
C 0.772 -1.030 1.139
N -0.317 -0.695 2.103
O -1.046 -1.606 2.464
O -0.431 0.476 2.430
H -2.750 2.301 -0.672
H -1.246 2.705 -1.550
H -1.286 2.804 0.222
H -0.645 -1.395 -0.423
H 1.585 -2.355 -1.083
H 1.007 -1.203 -2.289
H 2.254 -0.713 -1.144
H 1.029 -2.069 1.317
H 1.602 -0.364 1.358

### CC(=O)O[C@@H](CBr)c1ccc(C)cc1

1: C1-C2-O4-C5 179°; C2-O4-C5-C6 156°; O4-C5-C6-Br7 -64°; O4-C5-C8-C9 136°, 0.00
2: C1-C2-O4-C5 -179°; C2-O4-C5-C6 75°; O4-C5-C6-Br7 58°; O4-C5-C8-C9 -27°, 0.64
3: C1-C2-O4-C5 176°; C2-O4-C5-C6 157°; O4-C5-C6-Br7 -174°; O4-C5-C8-C9 127°, 0.69
4: C1-C2-O4-C5 -179°; C2-O4-C5-C6 76°; O4-C5-C6-Br7 58°; O4-C5-C8-C9 158°, 0.96
5: C1-C2-O4-C5 178°; C2-O4-C5-C6 -53°; O4-C5-C6-Br7 -52°; O4-C5-C8-C9 -84°, 2.88

### C=CC/N=C/C[N+](=O)[O-]

1: C1-C2-C3-N4 126°; C2-C3-N4-C5 -121°; N4-C5-C6-N7 129°; C5-C6-N7-O8 51°, 0.00
2: C1-C2-C3-N4 -6°; C2-C3-N4-C5 118°; N4-C5-C6-N7 128°; C5-C6-N7-O8 58°, 0.21
3: C1-C2-C3-N4 121°; C2-C3-N4-C5 118°; N4-C5-C6-N7 129°; C5-C6-N7-O8 -127°, 0.70
4: C1-C2-C3-N4 -121°; C2-C3-N4-C5 -114°; N4-C5-C6-N7 130°; C5-C6-N7-O8 55°, 0.72

17
C=CC/N=C/C[N+](=O)[O-] conformer 1, 0.00 kcal/mol
C -2.415 1.046 -2.036
C -1.777 -0.071 -1.698
C -0.298 -0.145 -1.481
N -0.018 -0.718 -0.170
C 0.645 -0.003 0.636
C 0.924 -0.525 2.013
N 2.383 -0.418 2.327
O 2.906 0.671 2.139
O 2.945 -1.410 2.755
H -3.482 1.057 -2.200
H -1.882 1.979 -2.165
H -2.323 -0.997 -1.564
H 0.154 0.846 -1.607
H 0.143 -0.820 -2.217
H 1.024 0.992 0.397
H 0.428 0.083 2.767
H 0.644 -1.567 2.104

17
C=CC/N=C/C[N+](=O)[O-] conformer 2, 0.21 kcal/mol
C 1.496 1.404 -1.642
C 0.289 1.192 -2.159
C -0.704 0.186 -1.655
N -0.151 -0.643 -0.601
C -0.711 -0.579 0.531
C -0.195 -1.432 1.651
N 0.070 -0.583 2.854
O -0.878 0.054 3.291
O 1.199 -0.582 3.311
H 2.151 2.154 -2.060
H 1.859 0.830 -0.801
H -0.047 1.777 -3.007
H -0.983 -0.476 -2.478
H -1.617 0.705 -1.333
H -1.567 0.064 0.752
H 0.734 -1.917 1.378
H -0.945 -2.154 1.970

17
C=CC/N=C/C[N+](=O)[O-] conformer 3, 0.70 kcal/mol
C 0.330 -1.895 2.872
C 0.004 -0.907 2.044
C 0.975 -0.241 1.118
N 0.519 -0.377 -0.262
C 0.256 0.693 -0.884
C -0.203 0.615 -2.308
N -1.461 1.406 -2.490
O -2.414 0.846 -2.999
O -1.434 2.569 -2.115
H 1.339 -2.286 2.908
H -0.399 -2.338 3.534
H -1.014 -0.534 2.017
H 1.095 0.815 1.392
H 1.945 -0.730 1.198
H 0.352 1.690 -0.446
H -0.411 -0.406 -2.599
H 0.521 1.078 -2.978

17
C=CC/N=C/C[N+](=O)[O-] conformer 4, 0.72 kcal/mol
C -0.083 -2.786 2.192
C 0.424 -1.747 1.534
C -0.314 -0.463 1.305
N -0.433 -0.199 -0.126
C 0.186 0.811 -0.570
C 0.142 1.112 -2.037
N -0.225 2.546 -2.256
O 0.467 3.378 -1.688
O -1.175 2.786 -2.979
H -1.088 -2.758 2.593
H 0.490 -3.687 2.347
H 1.429 -1.798 1.132
H 0.198 0.361 1.816
H -1.322 -0.548 1.710
H 0.769 1.491 0.057
H 1.128 1.001 -2.486
H -0.593 0.500 -2.544

### FC(F)c1cccc(S)c1

1: F1-C2-C4-C5 33°; C7-C8-S9-H15 175°, 0.00
2: F1-C2-C4-C5 -32°; C7-C8-S9-H15 0°, 0.08

16
FC(F)c1cccc(S)c1 conformer 1, 0.00 kcal/mol
F 2.286 1.395 1.673
C 1.412 1.696 0.679
F 2.142 2.017 -0.420
C 0.513 0.527 0.396
C 0.135 -0.323 1.429
C -0.737 -1.372 1.162
C -1.233 -1.568 -0.119
C -0.850 -0.715 -1.154
S -1.499 -1.034 -2.761
C 0.027 0.336 -0.893
H 0.869 2.591 0.982
H 0.528 -0.174 2.424
H -1.034 -2.041 1.956
H -1.918 -2.381 -0.318
H -0.984 0.049 -3.350
H 0.343 0.996 -1.687

16
FC(F)c1cccc(S)c1 conformer 2, 0.08 kcal/mol
F 0.927 -3.065 0.497
C 1.003 -2.152 -0.506
F 2.319 -1.931 -0.754
C 0.316 -0.877 -0.111
C -0.786 -0.916 0.737
C -1.438 0.268 1.058
C -1.003 1.479 0.536
C 0.099 1.514 -0.317
S 0.716 3.007 -1.021
C 0.758 0.329 -0.640
H 0.576 -2.612 -1.398
H -1.117 -1.857 1.150
H -2.289 0.251 1.723
H -1.519 2.394 0.795
H -0.181 3.820 -0.457
H 1.620 0.348 -1.293

### CC(=O)c1cccc(OCCc2ccccc2)c1

1: C1-C2-C4-C5 -1°; C7-C8-O9-C10 -178°; C8-O9-C10-C11 177°; O9-C10-C11-C12 -66°; C10-C11-C12-C13 -90°, 0.00
2: C1-C2-C4-C5 1°; C7-C8-O9-C10 -178°; C8-O9-C10-C11 177°; O9-C10-C11-C12 -66°; C10-C11-C12-C13 94°, 0.01
3: C1-C2-C4-C5 1°; C7-C8-O9-C10 176°; C8-O9-C10-C11 -77°; O9-C10-C11-C12 -180°; C10-C11-C12-C13 92°, 0.05
4: C1-C2-C4-C5 0°; C7-C8-O9-C10 0°; C8-O9-C10-C11 180°; O9-C10-C11-C12 -180°; C10-C11-C12-C13 -89°, 0.66
5: C1-C2-C4-C5 -1°; C7-C8-O9-C10 -3°; C8-O9-C10-C11 -177°; O9-C10-C11-C12 67°; C10-C11-C12-C13 -84°, 0.93

### COCNC(=O)[C@@H](N)c1cccs1

1: C1-O2-C3-N4 -68°; O2-C3-N4-C5 98°; C3-N4-C5-O6 11°; N4-C5-C7-N8 -26°; C5-C7-N8-H21 172°, 0.00
2: C1-O2-C3-N4 68°; O2-C3-N4-C5 -101°; C3-N4-C5-O6 -7°; N4-C5-C7-N8 -150°; C5-C7-N8-H21 -38°, 0.33
3: C1-O2-C3-N4 69°; O2-C3-N4-C5 -99°; C3-N4-C5-O6 -8°; N4-C5-C7-N8 153°; C5-C7-N8-H21 32°, 1.75
4: C1-O2-C3-N4 -70°; O2-C3-N4-C5 104°; C3-N4-C5-O6 1°; N4-C5-C7-N8 3°; C5-C7-N8-H21 94°; hydrogen bond N4-H···N8 2.10 Å, 1.87
5: C1-O2-C3-N4 65°; O2-C3-N4-C5 81°; C3-N4-C5-O6 9°; N4-C5-C7-N8 -25°; C5-C7-N8-H21 -73°, 2.96